Relaxed molecules: computed positions (Å); atoms in no particular order

atom x y z
H1 -0.68 1.12 -2.04
C2 -0.37 0.20 0.49
C3 0.12 -0.37 -0.78
H4 0.27 -0.22 -2.88
C5 -0.11 0.21 -1.96
H6 0.28 0.69 2.54
H7 1.26 -0.63 1.72
H8 -0.98 1.09 0.42
C9 0.36 -0.04 1.74
O10 -0.84 -0.76 1.46
H11 0.68 -1.29 -0.71

Bonds of each atom but hydrogen, with their lengths:
C2: C3 1.48, H8 1.08, C9 1.47, O10 1.44
C3: C2 1.48, C5 1.33, H11 1.08
C5: H1 1.08, C3 1.33, H4 1.08
C9: C2 1.47, H6 1.09, H7 1.08, O10 1.43
O10: C2 1.44, C9 1.43

Double bond: C3=C5

SMILES: C=C[C@@H]1CO1

Atoms in the order of the SMILES: C5, C3, C2, C9, O10

---

atom x y z
O1 -0.66 -0.50 2.97
H2 2.31 1.69 -2.91
H3 -0.66 -0.90 -0.26
H4 0.53 -1.74 0.68
C5 -0.09 -0.84 0.66
H6 1.83 1.86 -0.38
C7 1.16 1.01 -0.50
H8 -2.92 -1.07 1.03
C9 0.73 0.69 -1.86
H10 0.81 0.37 2.51
C11 1.22 1.64 -2.93
C12 -2.28 -1.67 1.69
C13 -0.98 -0.94 1.88
H14 0.85 2.65 -2.73
C15 0.81 0.36 0.62
O16 1.33 0.77 1.79
H17 -2.77 -1.82 2.64
O18 0.01 -0.25 -2.16
H19 0.88 1.31 -3.90
H20 -2.11 -2.62 1.18

Bonds of each atom but hydrogen, with their lengths:
O1: C13 1.22
C5: H3 1.08, H4 1.09, C13 1.51, C15 1.50
C7: H6 1.09, C9 1.46, C15 1.34
C9: C7 1.46, C11 1.51, O18 1.22
C11: H2 1.09, C9 1.51, H14 1.09, H19 1.08
C12: H8 1.10, C13 1.50, H17 1.08, H20 1.09
C13: O1 1.22, C5 1.51, C12 1.50
C15: C5 1.50, C7 1.34, O16 1.34
O16: H10 0.97, C15 1.34
O18: C9 1.22

Double bonds: O1=C13, C7=C15, C9=O18

SMILES: CC(=O)/C=C(/O)CC(C)=O

Atoms in the order of the SMILES: C11, C9, O18, C7, C15, O16, C5, C13, C12, O1